Computed bond dissociation enthalpies (isolated molecules, 298.15 K, some bonds left out, machine-learned potential, ±0.6 kcal/mol)

**NC(=O)CC(C(=O)NCCO)C(F)(F)F**

bond: radicals formed | bond dissociation enthalpy (kcal/mol)
C-N: [NH2] + O=[C]CC(C(=O)NCCO)C(F)(F)F | 101.5
C-C: N[C]=O + [CH2]C(C(=O)NCCO)C(F)(F)F | 90.7
C-C: [CH2]C(N)=O + O=C([CH]C(F)(F)F)NCCO | 88.0
C-C: NC(=O)C[CH]C(F)(F)F + O=[C]NCCO | 89.2
C-N: NC(=O)CC([C]=O)C(F)(F)F + [NH]CCO | 99.9
C-N: [NH]C(=O)C(CC(N)=O)C(F)(F)F + [CH2]CO | 100.0
C-C: [CH2]NC(=O)C(CC(N)=O)C(F)(F)F + [CH2]O | 82.0
C-O: [CH2]CNC(=O)C(CC(N)=O)C(F)(F)F + [OH] | 96.3
C-C: NC(=O)C[CH]C(=O)NCCO + F[C](F)F | 90.6
C-F: NC(=O)CC([C](F)F)C(=O)NCCO + [F] | 127.1
N-H: [NH]C(=O)CC(C(=O)NCCO)C(F)(F)F + [H] | 113.3
C-H: NC(=O)[CH]C(C(=O)NCCO)C(F)(F)F + [H] | 94.9
C-H: NC(=O)C[C](C(=O)NCCO)C(F)(F)F + [H] | 96.8
N-H: NC(=O)CC(C(=O)[N]CCO)C(F)(F)F + [H] | 108.1
C-H: NC(=O)CC(C(=O)N[CH]CO)C(F)(F)F + [H] | 93.4
C-H: NC(=O)CC(C(=O)NC[CH]O)C(F)(F)F + [H] | 93.0
O-H: NC(=O)CC(C(=O)NCC[O])C(F)(F)F + [H] | 106.1

**NC(=O)CC(Cc1ccccc1)C(=O)NCC=O**

C-N: [NH2] + O=[C]CC(Cc1ccccc1)C(=O)NCC=O | 101.8
C-C: N[C]=O + [CH2]C(Cc1ccccc1)C(=O)NCC=O | 89.4
C-C: [CH2]C(N)=O + O=CCNC(=O)[CH]Cc1ccccc1 | 84.1
C-C: NC(=O)C[CH]C(=O)NCC=O + [CH2]c1ccccc1 | 71.5
C-C: [CH2]C(CC(N)=O)C(=O)NCC=O + [c]1ccccc1 | 104.6
C-C: NC(=O)C[CH]Cc1ccccc1 + O=[C]NCC=O | 90.0
C-N: NC(=O)CC([C]=O)Cc1ccccc1 + [NH]CC=O | 100.4
C-N: [NH]C(=O)C(CC(N)=O)Cc1ccccc1 + [CH2]C=O | 90.8
C-C: [CH2]NC(=O)C(CC(N)=O)Cc1ccccc1 + [CH]=O | 77.9
N-H: [NH]C(=O)CC(Cc1ccccc1)C(=O)NCC=O + [H] | 113.6
C-H: NC(=O)[CH]C(Cc1ccccc1)C(=O)NCC=O + [H] | 95.5
C-H: NC(=O)C[C](Cc1ccccc1)C(=O)NCC=O + [H] | 90.2
C-H: NC(=O)CC([CH]c1ccccc1)C(=O)NCC=O + [H] | 89.3
C-H: NC(=O)CC(Cc1[c]cccc1)C(=O)NCC=O + [H] | 111.5
C-H: NC(=O)CC(Cc1c[c]ccc1)C(=O)NCC=O + [H] | 111.8
C-H: NC(=O)CC(Cc1cc[c]cc1)C(=O)NCC=O + [H] | 112.4
N-H: NC(=O)CC(Cc1ccccc1)C(=O)[N]CC=O + [H] | 111.8
C-H: NC(=O)CC(Cc1ccccc1)C(=O)N[CH]C=O + [H] | 80.9
C-H: NC(=O)CC(Cc1ccccc1)C(=O)NC[C]=O + [H] | 91.7

**NC(=O)CC(S)C(=O)NCC1CC1**

C-N: [NH2] + O=[C]CC(S)C(=O)NCC1CC1 | 101.4
C-C: N[C]=O + [CH2]C(S)C(=O)NCC1CC1 | 90.6
C-C: [CH2]C(N)=O + O=C([CH]S)NCC1CC1 | 75.8
C-S: NC(=O)C[CH]C(=O)NCC1CC1 + [SH] | 68.9
C-C: NC(=O)C[CH]S + O=[C]NCC1CC1 | 84.6
C-N: NC(=O)CC(S)[C]=O + [NH]CC1CC1 | 102.1
C-N: [NH]C(=O)C(S)CC(N)=O + [CH2]C1CC1 | 96.7
C-C: [CH2]NC(=O)C(S)CC(N)=O + [CH]1CC1 | 92.9
N-H: [NH]C(=O)CC(S)C(=O)NCC1CC1 + [H] | 113.6
C-H: NC(=O)[CH]C(S)C(=O)NCC1CC1 + [H] | 95.8
C-H: NC(=O)C[C](S)C(=O)NCC1CC1 + [H] | 86.3
S-H: NC(=O)CC([S])C(=O)NCC1CC1 + [H] | 87.8
N-H: NC(=O)CC(S)C(=O)[N]CC1CC1 + [H] | 110.5
C-H: NC(=O)CC(S)C(=O)N[CH]C1CC1 + [H] | 93.5
C-H: NC(=O)CC(S)C(=O)NC[C]1CC1 + [H] | 107.1
C-H: NC(=O)CC(S)C(=O)NCC1[CH]C1 + [H] | 109.1

**NC(=O)CNC(=O)C(S)C[N+](=O)[O-]**

C-N: [NH2] + O=[C]CNC(=O)C(S)C[N+](=O)[O-] | 100.8
C-C: N[C]=O + [CH2]NC(=O)C(S)C[N+](=O)[O-] | 82.6
C-N: [CH2]C(N)=O + [NH]C(=O)C(S)C[N+](=O)[O-] | 96.2
C-N: [NH]CC(N)=O + O=[C]C(S)C[N+](=O)[O-] | 99.9
C-C: NC(=O)CN[C]=O + O=[N+]([O-])C[CH]S | 81.9
C-S: NC(=O)CNC(=O)[CH]C[N+](=O)[O-] + [SH] | 70.4
C-C: NC(=O)CNC(=O)[CH]S + [CH2][N+](=O)[O-] | 79.8
N-H: [NH]C(=O)CNC(=O)C(S)C[N+](=O)[O-] + [H] | 113.6
C-H: NC(=O)[CH]NC(=O)C(S)C[N+](=O)[O-] + [H] | 85.4
N-H: NC(=O)C[N]C(=O)C(S)C[N+](=O)[O-] + [H] | 111.2
C-H: NC(=O)CNC(=O)[C](S)C[N+](=O)[O-] + [H] | 88.2
S-H: NC(=O)CNC(=O)C([S])C[N+](=O)[O-] + [H] | 88.6
C-H: NC(=O)CNC(=O)C(S)[CH][N+](=O)[O-] + [H] | 97.6